A relaxed molecule: calculated positions (Å); atoms in the order of the SMILES, hydrogens last

atom x y z
C1 -1.874 0.538 0.263
N2 -0.871 0.537 1.317
C3 -0.437 1.877 1.653
C4 0.225 -0.373 1.187
N5 -0.161 -1.764 0.989
C6 0.670 -2.006 -0.069
O7 0.938 -3.003 -0.687
C8 1.139 -0.542 -0.096
C9 0.878 0.213 -1.360
C10 1.065 -0.444 -2.656
O11 -0.246 -0.190 -2.141
H12 -2.090 -0.484 -0.040
H13 -2.785 0.985 0.659
H14 -1.570 1.098 -0.625
H15 0.068 2.389 0.822
H16 -1.304 2.474 1.934
H17 0.244 1.844 2.503
H18 0.850 -0.230 2.072
H19 -0.630 -2.406 1.608
H20 2.197 -0.462 0.158
H21 1.013 1.288 -1.311
H22 1.344 -1.491 -2.667
H23 1.338 0.152 -3.515

Bonds of each atom but hydrogen, with their lengths:
C1: N2 1.455, H12 1.088, H13 1.089, H14 1.093
N2: C1 1.455, C3 1.448, C4 1.430
C3: N2 1.448, H15 1.099, H16 1.090, H17 1.090
C4: N2 1.430, N5 1.457, C8 1.584, H18 1.093
N5: C4 1.457, C6 1.367, H19 1.008
C6: N5 1.367, O7 1.203, C8 1.538
O7: C6 1.203
C8: C4 1.584, C6 1.538, C9 1.495, H20 1.091
C9: C8 1.495, C10 1.465, O11 1.427, H21 1.085
C10: C9 1.465, O11 1.431, H22 1.084, H23 1.081
O11: C9 1.427, C10 1.431

Double bond: C6=O7

SMILES: CN(C)[C@H]1NC(=O)[C@H]1[C@H]1CO1